Conformers (calculated, gas phase, atoms numbered as in the SMILES, hydrogens last, from a machine-learned potential, ±0.1 kcal/mol)

CC(C)[C@H]1CCCC[C@@H]1C=O:

| conformer | shape | ΔE (kcal/mol) |
| --- | --- | --- |
| 1 | C1-C2-C4-C5 63°; C8-C9-C10-O11 113°; C2 on C4 equatorial; C10 on C9 equatorial | 0.00 |
| 2 | C1-C2-C4-C5 -77°; C8-C9-C10-O11 109°; C2 on C4 equatorial; C10 on C9 equatorial | 0.82 |
| 3 | C1-C2-C4-C5 175°; C8-C9-C10-O11 9°; C2 on C4 axial; C10 on C9 axial | 1.28 |
| 4 | C1-C2-C4-C5 -179°; C8-C9-C10-O11 93°; C2 on C4 equatorial; C10 on C9 equatorial | 2.02 |
| 5 | C1-C2-C4-C5 149°; C8-C9-C10-O11 -19°; C2 on C4 equatorial; C10 on C9 equatorial | 3.48 |

CC(C)[C@H]1CCCC[C@H]1CO:

| conformer | shape | ΔE (kcal/mol) |
| --- | --- | --- |
| 1 | C1-C2-C4-C5 60°; C8-C9-C10-O11 -57°; C9-C10-O11-H31 -178°; C2 on C4 equatorial; C10 on C9 axial | 0.00 |
| 2 | C1-C2-C4-C5 -37°; C8-C9-C10-O11 -55°; C9-C10-O11-H31 -177°; C2 on C4 equatorial; C10 on C9 axial | 1.57 |
| 3 | C1-C2-C4-C5 -47°; C8-C9-C10-O11 -52°; C9-C10-O11-H31 -176°; C2 on C4 equatorial; C10 on C9 axial | 2.21 |
| 4 | C1-C2-C4-C5 36°; C8-C9-C10-O11 -176°; C9-C10-O11-H31 -66°; C2 on C4 axial; C10 on C9 equatorial | 2.21 |
| 5 | C1-C2-C4-C5 34°; C8-C9-C10-O11 -64°; C9-C10-O11-H31 -62°; C2 on C4 axial; C10 on C9 equatorial | 2.67 |

CC(C)[C@H]1CCCC[C@@H]1CO:

| conformer | shape | ΔE (kcal/mol) |
| --- | --- | --- |
| 1 | C1-C2-C4-C5 -65°; C8-C9-C10-O11 -68°; C9-C10-O11-H31 178°; C2 on C4 equatorial; C10 on C9 equatorial | 0.00 |
| 2 | C1-C2-C4-C5 -61°; C8-C9-C10-O11 153°; C9-C10-O11-H31 -176°; C2 on C4 equatorial; C10 on C9 equatorial | 0.99 |
| 3 | C1-C2-C4-C5 -80°; C8-C9-C10-O11 -68°; C9-C10-O11-H31 178°; C2 on C4 equatorial; C10 on C9 equatorial | 2.01 |
| 4 | C1-C2-C4-C5 18°; C8-C9-C10-O11 60°; C9-C10-O11-H31 -67°; C2 on C4 equatorial; C10 on C9 equatorial | 3.22 |
| 5 | C1-C2-C4-C5 144°; C8-C9-C10-O11 158°; C9-C10-O11-H31 -175°; C2 on C4 equatorial; C10 on C9 equatorial | 4.26 |

CC(C)[C@H]1CCCC[C@@H]1N(C)C:

| conformer | shape | ΔE (kcal/mol) |
| --- | --- | --- |
| 1 | C1-C2-C4-C5 61°; C8-C9-N10-C11 -57°; C2 on C4 equatorial; N10 on C9 equatorial | 0.00 |
| 2 | C1-C2-C4-C5 152°; C8-C9-N10-C11 -53°; C2 on C4 equatorial; N10 on C9 equatorial | 0.99 |
| 3 | C1-C2-C4-C5 -58°; C8-C9-N10-C11 -80°; C2 on C4 equatorial; N10 on C9 equatorial | 2.52 |
| 4 | C1-C2-C4-C5 59°; C8-C9-N10-C11 57°; C2 on C4 axial; N10 on C9 axial | 2.60 |
| 5 | C1-C2-C4-C5 26°; C8-C9-N10-C11 76°; C2 on C4 equatorial; N10 on C9 equatorial | 2.88 |